**Conformers (computed, gas phase, atoms numbered as in the SMILES, hydrogens last, ±0.4 kJ/mol)**

CSCC(=O)CCCO

conformer,shape,energy above the lowest (kJ/mol)
1,C1-S2-C3-C4 59°; S2-C3-C4-O5 -108°; C3-C4-C6-C7 -172°; C4-C6-C7-C8 80°; C6-C7-C8-O9 -54°; hydrogen bond O9-H···O5 2.13 Å,0.0
2,C1-S2-C3-C4 -69°; S2-C3-C4-O5 93°; C3-C4-C6-C7 176°; C4-C6-C7-C8 84°; C6-C7-C8-O9 -50°; hydrogen bond O9-H···O5 2.10 Å,3.0
3,C1-S2-C3-C4 70°; S2-C3-C4-O5 -95°; C3-C4-C6-C7 -161°; C4-C6-C7-C8 -71°; C6-C7-C8-O9 86°; hydrogen bond O9-H···O5 1.87 Å,4.2
4,C1-S2-C3-C4 -69°; S2-C3-C4-O5 99°; C3-C4-C6-C7 -95°; C4-C6-C7-C8 -52°; C6-C7-C8-O9 -49°; hydrogen bond O9-H···O5 2.14 Å,4.4
5,C1-S2-C3-C4 -68°; S2-C3-C4-O5 94°; C3-C4-C6-C7 167°; C4-C6-C7-C8 -73°; C6-C7-C8-O9 -66°,6.1

CS(=O)(=O)C/N=C/[N+](=O)[O-]

conformer,shape,energy above the lowest (kJ/mol)
1,C1-S2-C5-N6 -58°; S2-C5-N6-C7 -97°; N6-C7-N8-O9 -7°,0.0
2,C1-S2-C5-N6 180°; S2-C5-N6-C7 0°; N6-C7-N8-O9 -180°,12.8

CS(=O)(=O)C/N=C\[N+](=O)[O-]

conformer,shape,energy above the lowest (kJ/mol)
1,C1-S2-C5-N6 -63°; S2-C5-N6-C7 -82°; N6-C7-N8-O9 150°,0.0
2,C1-S2-C5-N6 58°; S2-C5-N6-C7 152°; N6-C7-N8-O9 -156°,0.6
3,C1-S2-C5-N6 141°; S2-C5-N6-C7 -70°; N6-C7-N8-O9 159°,5.7
4,C1-S2-C5-N6 179°; S2-C5-N6-C7 -175°; N6-C7-N8-O9 173°,10.6